**Calculated electron affinities of radicals (isolated molecules, 298.15 K, machine-learned potential, ±1.8 kJ/mol)**

radical,anion,electron affinity (kJ/mol)
[CH2]C(=O)OC(=C)C,C=C(C)OC([CH2-])=O,193.7
[CH2]S(=O)(=O)C(=C)C,C=C(C)S([CH2-])(=O)=O,223.1